Computed tautomeric equilibria (isolated molecules, 298.15 K, machine-learned potential, ±0.03 eV):

| tautomer A | tautomer B | ΔH (A to B) (eV) | ΔG (A to B) (eV) |
| --- | --- | --- | --- |
| C=C(C)CC(=O)OC(C)CC1CCC1 | C=C(C)C=C(O)OC(C)CC1CCC1 | 0.987 | 1.003 |
| C=C(C)CC(=O)OC(C)Cc1ccc(Cl)cc1 | C=C(C)C=C(O)OC(C)Cc1ccc(Cl)cc1 | 1.029 | 1.036 |
| C=C(C)CC(C)OC(=O)CC(F)F | C=C(C)CC(C)OC(O)=CC(F)F | 1.116 | 1.112 |